## Calculated tautomers (gas phase, 298.15 K, ±3 kJ/mol)

tautomer A,tautomer B,ΔH (A to B) (kJ/mol),ΔG (A to B) (kJ/mol),B at equilibrium (%)
CC(=O)ON1CCC(Cc2ccccc2)CC1=O,C=C(O)ON1CCC(Cc2ccccc2)CC1=O,96.3,97.0,<1
CC(=O)ON1CCC(Cc2ccccc2)CC1=O,C=C(O)ON1CCC(Cc2ccccc2)C=C1O,186.1,187.6,<1
CC(=O)ON1CCC(Cc2ccccc2)CC1=O,CC(=O)ON1CCC(Cc2ccccc2)C=C1O,74.0,72.5,<1